# Proton affinities (computed, gas phase, 298.15 K, machine-learned potential, ±2 kJ/mol)

## CC(=O)NCC(C)OC(=O)CCC(=O)O

ion formed,atom,proton affinity (kJ/mol)
CC(=[OH+])NCC(C)OC(=O)CCC(=O)O,O,956.1
CC(=O)NCC(C)OC(=[OH+])CCC(=O)O,O,920.8

## OOCC=Cc1ccncc1

ion formed,atom,proton affinity (kJ/mol)
OOCC=Cc1cc[nH+]cc1,N,959.7
O[OH+]CC=Cc1ccncc1,O,760.2
[OH2+]OCC=Cc1ccncc1,O,736.8

## CNS(=O)(=O)c1cccc(N(C)C)c1

ion formed,atom,proton affinity (kJ/mol)
CNS(=O)(=O)c1cccc([NH+](C)C)c1,N,918.8
CNS(=O)(=[OH+])c1cccc(N(C)C)c1,O,853.7